Conformers (calculated, gas phase, atoms numbered as in the SMILES, hydrogens last, ±0.1 kcal/mol)

**O=C(/C=C/C1CC1)CBr**

conformer	shape	relative energy (kcal/mol)
1	O1-C2-C3-C4 1°; C3-C4-C5-C6 -39°; O1-C2-C8-Br9 -123°	0.00
2	O1-C2-C3-C4 1°; C3-C4-C5-C6 37°; O1-C2-C8-Br9 -120°	0.01
3	O1-C2-C3-C4 2°; C3-C4-C5-C6 0°; O1-C2-C8-Br9 120°	0.09
4	O1-C2-C3-C4 -178°; C3-C4-C5-C6 -34°; O1-C2-C8-Br9 -106°	0.32
5	O1-C2-C3-C4 178°; C3-C4-C5-C6 -77°; O1-C2-C8-Br9 106°	0.39

**O=C(/C=C\C1CC1)CBr**

conformer	shape	relative energy (kcal/mol)
1	O1-C2-C3-C4 2°; C3-C4-C5-C6 -147°; O1-C2-C8-Br9 -119°	0.00
2	O1-C2-C3-C4 -177°; C3-C4-C5-C6 141°; O1-C2-C8-Br9 -103°	2.51
3	O1-C2-C3-C4 -5°; C3-C4-C5-C6 -33°; O1-C2-C8-Br9 117°	4.22

**C[P@@](CCS(C)(=O)=O)c1ncnc(F)c1N**

conformer	shape	relative energy (kcal/mol)
1	C1-P2-C3-C4 -164°; P2-C3-C4-S5 -62°; C3-C4-S5-C6 -59°; C1-P2-C9-N10 -53°; C13-C15-N16-H28 -153°	0.00
2	C1-P2-C3-C4 163°; P2-C3-C4-S5 50°; C3-C4-S5-C6 47°; C1-P2-C9-N10 -48°; C13-C15-N16-H28 -18°; hydrogen bond N16-H···O7 2.19 Å	0.64
3	C1-P2-C3-C4 178°; P2-C3-C4-S5 179°; C3-C4-S5-C6 71°; C1-P2-C9-N10 -100°; C13-C15-N16-H28 -153°	0.98
4	C1-P2-C3-C4 177°; P2-C3-C4-S5 -176°; C3-C4-S5-C6 71°; C1-P2-C9-N10 -99°; C13-C15-N16-H28 -153°	0.98
5	C1-P2-C3-C4 -103°; P2-C3-C4-S5 -84°; C3-C4-S5-C6 -67°; C1-P2-C9-N10 13°; C13-C15-N16-H28 156°; hydrogen bond N16-H···O7 2.08 Å	1.82

**Cc1ccc(NC(=S)Nc2ccncc2)cc1**

conformer	shape	relative energy (kcal/mol)
1	C4-C5-N6-C7 -56°; C5-N6-C7-S8 176°; N6-C7-N9-C10 178°; C7-N9-C10-C11 159°	0.00
2	C4-C5-N6-C7 -28°; C5-N6-C7-S8 151°; N6-C7-N9-C10 -32°; C7-N9-C10-C11 -16°	0.36
3	C4-C5-N6-C7 -27°; C5-N6-C7-S8 152°; N6-C7-N9-C10 -31°; C7-N9-C10-C11 163°	0.37
4	C4-C5-N6-C7 -155°; C5-N6-C7-S8 -152°; N6-C7-N9-C10 34°; C7-N9-C10-C11 -167°	0.39
5	C4-C5-N6-C7 138°; C5-N6-C7-S8 -1°; N6-C7-N9-C10 -7°; C7-N9-C10-C11 145°	1.13

**C=C/C=C(\C)C(=O)CF**

conformer	shape	relative energy (kcal/mol)
1	C1-C2-C3-C4 180°; C3-C4-C6-O7 168°; C4-C6-C8-F9 -47°	0.00
2	C1-C2-C3-C4 -180°; C3-C4-C6-O7 21°; C4-C6-C8-F9 36°	1.63
3	C1-C2-C3-C4 180°; C3-C4-C6-O7 -3°; C4-C6-C8-F9 178°	2.04
4	C1-C2-C3-C4 -36°; C3-C4-C6-O7 -167°; C4-C6-C8-F9 48°	3.23
5	C1-C2-C3-C4 33°; C3-C4-C6-O7 -21°; C4-C6-C8-F9 -35°	4.61

**N[C@@](F)(Cl)n1c(S/C=N/O/C=N/O)nnc1C(=O)O**

conformer	shape	relative energy (kcal/mol)
1	H20-N1-C2-F3 -56°; N1-C2-N5-C6 134°; N5-C6-S7-C8 -175°; C6-S7-C8-N9 -154°; C8-N9-O10-C11 -178°; hydrogen bond N1-H···O18 1.88 Å; hydrogen bond O19-H···N15 2.03 Å	0.00
2	H20-N1-C2-F3 58°; N1-C2-N5-C6 139°; N5-C6-S7-C8 170°; C6-S7-C8-N9 155°; C8-N9-O10-C11 179°; hydrogen bond N1-H···O18 1.94 Å; hydrogen bond O19-H···N15 2.02 Å	1.07
3	H20-N1-C2-F3 -56°; N1-C2-N5-C6 134°; N5-C6-S7-C8 -178°; C6-S7-C8-N9 -163°; C8-N9-O10-C11 -175°; hydrogen bond N1-H···O18 1.88 Å; hydrogen bond O19-H···N15 2.03 Å	1.36
4	H20-N1-C2-F3 -175°; N1-C2-N5-C6 124°; N5-C6-S7-C8 77°; C6-S7-C8-N9 -1°; C8-N9-O10-C11 -174°; hydrogen bond N1-H···O18 1.93 Å; hydrogen bond O19-H···N15 2.03 Å	2.57
5	H20-N1-C2-F3 -174°; N1-C2-N5-C6 129°; N5-C6-S7-C8 75°; C6-S7-C8-N9 1°; C8-N9-O10-C11 -174°; hydrogen bond N1-H···O18 1.97 Å; hydrogen bond O19-H···N15 2.00 Å	3.78